## Computed bonds broken and formed (gas phase, 298.15 K, bond dissociation enthalpies in kJ/mol, ±2 kJ/mol)

CCCOC(=O)CC(C)(C)C + CCl -> CCCOC(=O)CC + CC(C)(C)Cl
Broken: C-C in CCCOC(=O)CC(C)(C)C 349, C-Cl in CCl 350
Formed: C-C in CCCOC(=O)CC 363, C-Cl in CC(C)(C)Cl 357
ΔH = 699 - 720 = -21 kJ/mol

C#CC(C)N + OO -> CO + C#CC(N)O
Broken: C-C in C#CC(C)N 304, O-O in OO 210
Formed: C-O in CO 384, C-O in C#CC(N)O 336
ΔH = 514 - 720 = -206 kJ/mol

O=C(CBr)c1cccc(F)c1 + O -> O=C(CBr)c1cccc(O)c1 + F
Broken: C-F in O=C(CBr)c1cccc(F)c1 528, O-H in O 496
Formed: C-O in O=C(CBr)c1cccc(O)c1 469, F-H in F 570
ΔH = 1024 - 1039 = -15 kJ/mol

Fc1ccno1 + F -> Fc1cc(F)on1 + [H][H]
Broken: C-H in Fc1ccno1 488, F-H in F 570
Formed: C-F in Fc1cc(F)on1 532, H-H in [H][H] 435
ΔH = 1058 - 967 = 91 kJ/mol